**Geometry (computed, isolated molecules, Å, at the energy minimum)**

21
C9H7FN2O2
O 1.83 -0.57 0.39
H 3.45 -2.55 0.82
H -3.50 -0.89 0.00
C -0.58 -0.53 0.20
C 3.46 -2.15 -0.19
H -0.31 3.40 0.22
N -3.05 0.01 0.06
H 1.73 1.96 0.32
C -1.62 1.69 0.14
C -1.69 0.29 0.14
C 0.64 0.13 0.26
H 3.69 -2.93 -0.91
F -4.97 1.25 -0.06
C 0.75 1.52 0.27
C -3.66 1.22 0.02
C 2.12 -1.56 -0.50
C -0.38 2.32 0.21
H -0.64 -1.61 0.18
H 4.22 -1.37 -0.23
N -2.90 2.25 0.07
O 1.40 -1.89 -1.40
SMILES: CC(=O)Oc1ccc2nc(F)[nH]c2c1